Computed electron affinities of radicals (gas phase, 298.15 K, machine-learned potential, ±0.5 kcal/mol):

| radical | anion | electron affinity (kcal/mol) |
| --- | --- | --- |
| [CH2]C(=O)c1ccccn1 | [CH2-]C(=O)c1ccccn1 | 46.5 |
| [CH2]C(=O)c1cccnc1C(C)=O | [CH2-]C(=O)c1cccnc1C(C)=O | 56.6 |
| [CH2]C(=O)c1ncccc1C(C)=O | [CH2-]C(=O)c1ncccc1C(C)=O | 56.9 |
| [CH2]C(=O)c1cccnc1F | [CH2-]C(=O)c1cccnc1F | 53.7 |
| [CH2]C(=O)c1cccnc1P(C)(C)=O | [CH2-]C(=O)c1cccnc1P(C)(C)=O | 58.5 |